## Computed reaction enthalpies from bond strengths (gas phase, 298.15 K, bond dissociation enthalpies in kJ/mol, from a machine-learned potential, ±2 kJ/mol)

Brc1ncccn1 + water (O) -> Oc1cnc(Br)nc1 + hydrogen ([H][H]); broken C-H in Brc1ncccn1 482, O-H in water (O) 496; formed C-O in Oc1cnc(Br)nc1 467, H-H in hydrogen ([H][H]) 435; ΔH 978 - 902 = 76 kJ/mol

NC(=O)CCC(Br)Cc1ccccc1 + hydrogen peroxide (OO) -> benzyl alcohol (OCc1ccccc1) + NC(=O)CCC(O)Br; broken C-C in NC(=O)CCC(Br)Cc1ccccc1 327, O-O in hydrogen peroxide (OO) 210; formed C-O in benzyl alcohol (OCc1ccccc1) 340, C-O in NC(=O)CCC(O)Br 419; ΔH 537 - 759 = -222 kJ/mol